## Geometry (calculated, isolated molecules, Å, at the energy minimum)

### O=C(O[C@H]1CCCC[C@H]1/C=N\C1CCCCCC1)N1CCCC1, C19H32N2O2

55
C19H32N2O2
C 0.2358 2.4805 2.8306
C -0.0591 2.0567 4.2665
H -2.7661 -2.4732 -3.6825
C 1.2423 -1.0952 -1.3979
H -1.3873 -0.3179 3.6469
H 4.1338 -1.6359 -3.2389
H -2.9971 0.3726 3.5272
H 3.2661 0.7298 -0.1793
O -2.0316 -0.0439 1.1686
C -1.6489 1.0486 2.0191
N -2.4395 -0.8418 -0.8640
H 0.2921 0.6486 -0.6408
H 0.8734 -0.2146 2.8389
H -1.2286 -2.4058 -2.8145
C 2.7350 1.3806 -2.1600
H -0.1154 1.8796 0.8031
H -1.4503 -2.4860 0.0110
H 4.1439 0.7789 -3.6693
C -2.4461 -2.2055 -0.3394
C 2.3814 1.1090 -0.6971
C 0.7214 0.2174 1.8501
H 2.1126 2.0413 -0.1942
H -2.2636 1.9143 1.7651
C 3.2823 -1.0290 -2.9232
H 0.2072 2.8659 4.9475
H 1.8323 1.3756 -2.7782
C 2.6156 -1.6858 -1.7150
O -2.1757 1.3976 -0.5849
H -0.3139 3.4015 2.6164
H 0.5608 1.2006 4.5429
C -2.3012 -2.2272 -2.7307
C -2.2160 0.2673 -0.1373
H 2.4975 -2.7492 -1.9320
N 1.3481 -0.3624 0.9061
H -3.5445 -0.4406 -2.6133
H 0.7502 -0.8243 -2.3372
H -1.7292 1.3554 5.4498
C -2.5495 -0.7801 -2.3170
H 3.2583 -1.6236 -0.8335
C 3.7687 0.4016 -2.7152
H 4.6224 0.3921 -2.0307
H -1.8218 -0.0771 -2.7177
C -1.5295 1.6898 4.4316
H 2.5691 -1.0458 -3.7538
C 1.2348 0.1214 -0.4694
H 0.6121 -1.8510 -0.9250
H 3.1486 2.3875 -2.2358
H -3.9581 -3.0530 -1.6206
H -2.5040 -4.0475 -1.5122
C -0.1802 1.4272 1.7898
C -1.9353 0.6041 3.4397
H 1.2952 2.7098 2.7055
H -3.1354 -2.2946 0.4970
H -2.1433 2.5798 4.2635
C -2.8696 -3.0244 -1.5563

Rotational constants (GHz): 0.294, 0.213, 0.143

### O=C(O[C@H]1CCCC[C@@H]1/C=N/C1CCCCCC1)N1CCCC1, C19H32N2O2

55
C19H32N2O2
H -2.8525 -3.0254 2.4355
H -3.5058 1.1830 2.2402
C -0.9322 -2.0663 2.3193
C -2.7173 0.4669 2.4805
H -1.4536 1.8594 1.4039
H 1.7849 1.9763 1.5934
H -1.5993 0.2862 0.6576
H -3.5186 0.2906 -3.6219
H 2.1046 -0.9212 -0.8344
H -3.5579 2.2915 -2.2036
H -0.8418 -2.0130 1.2310
H 4.6182 -1.3260 -1.4620
H -1.0277 1.9113 -1.2090
C -2.3978 -2.0839 2.7512
H 2.6459 2.0692 -0.7325
C 4.6165 -0.3312 -1.9166
H -3.3975 -1.0579 1.1496
N -1.2223 0.0028 -2.0727
H -4.2537 -1.0263 2.6766
H 4.0072 -0.1906 0.7845
C -1.4938 0.7893 1.6224
H 5.1326 1.6784 -1.3510
C -2.3862 -0.8648 -2.1976
H 0.9116 -1.2334 3.0814
H -0.5152 -0.7566 3.9742
C -3.5000 0.1181 -2.5450
C 0.0065 -0.5208 -1.8850
H -2.4946 0.6063 3.5425
C -0.1319 -0.9348 2.9659
C -1.5600 1.4214 -2.0213
C 5.0489 0.6963 -0.8765
H -3.3006 1.3115 -0.7570
C 2.6270 1.0808 -0.2571
H 3.2229 0.9397 -2.9659
C 4.0376 0.7699 0.2612
O 0.9403 0.4572 -1.8163
O 0.2397 -1.7096 -1.8132
C -3.2607 -0.9396 2.2297
C -0.1319 0.3859 2.1976
H 5.3273 -0.3598 -2.7431
H -2.4296 -2.0800 3.8456
H -0.4864 -3.0179 2.6135
C 1.6614 1.1386 0.8919
H 0.2177 1.1775 2.8769
H -4.4803 -0.2417 -2.2404
N 0.7698 0.2566 1.0631
H 4.3326 1.5226 0.9951
H -2.2183 -1.6229 -2.9596
C -3.0735 1.3958 -1.8210
C 2.2194 0.0559 -1.3024
H -2.5815 -1.3800 -1.2530
H 6.0351 0.4472 -0.4822
H -1.2895 1.9187 -2.9559
H 2.8859 -0.7809 -3.1471
C 3.2187 -0.0200 -2.4409

Rotational constants (GHz): 0.343, 0.197, 0.149